# Computed acidities (gas phase, 298.15 K, from a machine-learned potential, ±2 kJ/mol)

## C=C(O)Cc1cccs1

| ion formed | atom | deprotonation enthalpy (kJ/mol) |
| --- | --- | --- |
| C=C([O-])Cc1cccs1 | O | 1467 |

## NC(C(=O)NCC1CO1)C1CCC1

| ion formed | atom | deprotonation enthalpy (kJ/mol) |
| --- | --- | --- |
| NC(C(=O)[N-]CC1CO1)C1CCC1 | N | 1471 |
| N[C-](C(=O)NCC1CO1)C1CCC1 | C | 1549 |
| [NH-]C(C(=O)NCC1CO1)C1CCC1 | N | 1563 |

## NC(=O)CC=CC(=O)CC=O

| ion formed | atom | deprotonation enthalpy (kJ/mol) |
| --- | --- | --- |
| NC(=O)CC=CC(=O)[CH-]C=O | C | 1353 |
| NC(=O)[CH-]C=CC(=O)CC=O | C | 1390 |
| [NH-]C(=O)CC=CC(=O)CC=O | N | 1452 |

## C#CC(C)=CBr

| ion formed | atom | deprotonation enthalpy (kJ/mol) |
| --- | --- | --- |
| [C-]#CC(C)=CBr | C | 1538 |

## OCc1ccc(Cl)o1

| ion formed | atom | deprotonation enthalpy (kJ/mol) |
| --- | --- | --- |
| [O-]Cc1ccc(Cl)o1 | O | 1531 |

## CN(C)c1cccc(NCc2ccccc2)c1

| ion formed | atom | deprotonation enthalpy (kJ/mol) |
| --- | --- | --- |
| CN(C)c1cccc([N-]Cc2ccccc2)c1 | N | 1513 |

## c1nc2c([nH]1)CCCC2

| ion formed | atom | deprotonation enthalpy (kJ/mol) |
| --- | --- | --- |
| c1nc2c([n-]1)CCCC2 | N | 1465 |

## ONc1nnoc1Br

| ion formed | atom | deprotonation enthalpy (kJ/mol) |
| --- | --- | --- |
| O[N-]c1nnoc1Br | N | 1460 |
| [O-]Nc1nnoc1Br | O | 1488 |

## O=C(O)c1cc(C(Oc2nc(Br)c[nH]2)OC(F)(F)F)sn1

| ion formed | atom | deprotonation enthalpy (kJ/mol) |
| --- | --- | --- |
| O=C(O)c1cc(C(Oc2nc(Br)c[n-]2)OC(F)(F)F)sn1 | N | 1334 |
| O=C([O-])c1cc(C(Oc2nc(Br)c[nH]2)OC(F)(F)F)sn1 | O | 1401 |

## CC(=O)c1cc(S(C)(=O)=O)no1

| ion formed | atom | deprotonation enthalpy (kJ/mol) |
| --- | --- | --- |
| [CH2-]C(=O)c1cc(S(C)(=O)=O)no1 | C | 1445 |
| [CH2-]S(=O)(=O)c1cc(C(C)=O)on1 | C | 1478 |

## COC(=O)C1CCN(C)C1

| ion formed | atom | deprotonation enthalpy (kJ/mol) |
| --- | --- | --- |
| COC(=O)[C-]1CCN(C)C1 | C | 1549 |

## C#Cc1ccnc(Cc2ccccc2)n1

| ion formed | atom | deprotonation enthalpy (kJ/mol) |
| --- | --- | --- |
| [C-]#Cc1ccnc(Cc2ccccc2)n1 | C | 1507 |